Isomers of C10H9N3O4, calculated (gas phase, 298.15 K, from a machine-learned potential, ±0.3 kcal/mol)

| isomer | ΔH relative to the lowest isomer listed (kcal/mol) |
| --- | --- |
| N[C@H]1C(=O)NC(=O)[C@H]1c1ccc([N+](=O)[O-])cc1 | 1.4 |
| N[C@H]1C(=O)NC(=O)[C@@H]1c1ccc([N+](=O)[O-])cc1 | 0.0 |